Calculated conformers (isolated molecules, atoms numbered as in the SMILES, hydrogens last, machine-learned potential, ±0.4 kJ/mol)

**NC/C=C/[C@@H](O)c1ccccc1**

conformer: shape | ΔE (kJ/mol)
- 1: H13-N1-C2-C3 -176°; N1-C2-C3-C4 -122°; C3-C4-C5-O6 118°; C4-C5-O6-H20 -50°; C4-C5-C7-C8 79° | 0.00
- 2: H13-N1-C2-C3 59°; N1-C2-C3-C4 1°; C3-C4-C5-O6 118°; C4-C5-O6-H20 -49°; C4-C5-C7-C8 78° | 0.15
- 3: H13-N1-C2-C3 -67°; N1-C2-C3-C4 124°; C3-C4-C5-O6 117°; C4-C5-O6-H20 -51°; C4-C5-C7-C8 80° | 0.32
- 4: H13-N1-C2-C3 54°; N1-C2-C3-C4 -114°; C3-C4-C5-O6 120°; C4-C5-O6-H20 -48°; C4-C5-C7-C8 -96° | 0.93
- 5: H13-N1-C2-C3 64°; N1-C2-C3-C4 118°; C3-C4-C5-O6 117°; C4-C5-O6-H20 -49°; C4-C5-C7-C8 79° | 1.44

**NC/C=C\[C@@H](O)c1ccccc1**

- 1: H13-N1-C2-C3 -178°; N1-C2-C3-C4 -69°; C3-C4-C5-O6 75°; C4-C5-O6-H20 -56°; C4-C5-C7-C8 -120°; hydrogen bond O6-H···N1 1.95 Å | 0.00
- 2: H13-N1-C2-C3 56°; N1-C2-C3-C4 57°; C3-C4-C5-O6 4°; C4-C5-O6-H20 -48°; C4-C5-C7-C8 -98°; hydrogen bond O6-H···N1 1.84 Å | 1.90
- 3: H13-N1-C2-C3 64°; N1-C2-C3-C4 108°; C3-C4-C5-O6 131°; C4-C5-O6-H20 -50°; C4-C5-C7-C8 90° | 11.18

**Nc1ccc([C@@H](O)/C=C/B(O)O)cc1**

- 1: H15-N1-C2-C3 28°; C4-C5-C6-O7 164°; C5-C6-O7-H20 175°; C5-C6-C8-C9 121°; C8-C9-B10-O11 -167° | 0.00
- 2: H15-N1-C2-C3 -157°; C4-C5-C6-O7 -45°; C5-C6-O7-H20 -47°; C5-C6-C8-C9 110°; C8-C9-B10-O11 -179° | 0.32
- 3: H15-N1-C2-C3 -156°; C4-C5-C6-O7 -45°; C5-C6-O7-H20 -47°; C5-C6-C8-C9 110°; C8-C9-B10-O11 -179° | 1.02

**Nc1ccc([C@@H](O)/C=C/C2CC2)cc1**

- 1: H15-N1-C2-C3 -28°; C4-C5-C6-O7 166°; C5-C6-O7-H20 171°; C5-C6-C8-C9 121°; C8-C9-C10-C11 16° | 0.00
- 2: H15-N1-C2-C3 -155°; C4-C5-C6-O7 -6°; C5-C6-O7-H20 173°; C5-C6-C8-C9 120°; C8-C9-C10-C11 16° | 0.21
- 3: H15-N1-C2-C3 -156°; C4-C5-C6-O7 -17°; C5-C6-O7-H20 171°; C5-C6-C8-C9 122°; C8-C9-C10-C11 -33° | 2.42
- 4: H15-N1-C2-C3 -26°; C4-C5-C6-O7 119°; C5-C6-O7-H20 -45°; C5-C6-C8-C9 -120°; C8-C9-C10-C11 -36° | 3.31
- 5: H15-N1-C2-C3 27°; C4-C5-C6-O7 131°; C5-C6-O7-H20 -53°; C5-C6-C8-C9 12°; C8-C9-C10-C11 -32° | 3.96